Conformers, computed (isolated molecules, atoms numbered as in the SMILES, hydrogens last, machine-learned potential, ±0.1 kcal/mol):

**NCCC(=O)/C=C(/O)c1ccco1**

| conformer | shape | ΔE (kcal/mol) |
| --- | --- | --- |
| 1 | H14-N1-C2-C3 -55°; N1-C2-C3-C4 63°; C2-C3-C4-O5 -91°; C3-C4-C6-C7 -176°; C6-C7-O8-H21 180° | 0.00 |
| 2 | H14-N1-C2-C3 176°; N1-C2-C3-C4 -178°; C2-C3-C4-O5 3°; C3-C4-C6-C7 -179°; C6-C7-O8-H21 -180° | 0.15 |
| 3 | H14-N1-C2-C3 59°; N1-C2-C3-C4 -180°; C2-C3-C4-O5 0°; C3-C4-C6-C7 180°; C6-C7-O8-H21 180° | 0.56 |
| 4 | H14-N1-C2-C3 -176°; N1-C2-C3-C4 -52°; C2-C3-C4-O5 116°; C3-C4-C6-C7 172°; C6-C7-O8-H21 178° | 1.02 |
| 5 | H14-N1-C2-C3 77°; N1-C2-C3-C4 -57°; C2-C3-C4-O5 -29°; C3-C4-C6-C7 -45°; C6-C7-O8-H21 177° | 1.91 |

**CC(=O)COC(=O)/C=C/Br**

| conformer | shape | ΔE (kcal/mol) |
| --- | --- | --- |
| 1 | C1-C2-C4-O5 174°; C2-C4-O5-C6 -72°; C4-O5-C6-O7 -5°; O5-C6-C8-C9 -179° | 0.00 |
| 2 | C1-C2-C4-O5 -4°; C2-C4-O5-C6 -79°; C4-O5-C6-O7 2°; O5-C6-C8-C9 -178° | 0.32 |
| 3 | C1-C2-C4-O5 173°; C2-C4-O5-C6 -72°; C4-O5-C6-O7 -7°; O5-C6-C8-C9 -4° | 0.37 |
| 4 | C1-C2-C4-O5 -2°; C2-C4-O5-C6 -80°; C4-O5-C6-O7 3°; O5-C6-C8-C9 1° | 0.78 |
| 5 | C1-C2-C4-O5 180°; C2-C4-O5-C6 179°; C4-O5-C6-O7 0°; O5-C6-C8-C9 0° | 1.90 |

**CC(=O)COC(=O)/C=C\Br**

| conformer | shape | ΔE (kcal/mol) |
| --- | --- | --- |
| 1 | C1-C2-C4-O5 -172°; C2-C4-O5-C6 73°; C4-O5-C6-O7 5°; O5-C6-C8-C9 -175° | 0.00 |
| 2 | C1-C2-C4-O5 -3°; C2-C4-O5-C6 -80°; C4-O5-C6-O7 2°; O5-C6-C8-C9 -176° | 0.28 |
| 3 | C1-C2-C4-O5 174°; C2-C4-O5-C6 -72°; C4-O5-C6-O7 -6°; O5-C6-C8-C9 -2° | 0.97 |

**C=C(C)C/C(=N\CN)OC**

| conformer | shape | ΔE (kcal/mol) |
| --- | --- | --- |
| 1 | C1-C2-C4-C5 -120°; C2-C4-C5-N6 78°; C5-N6-C7-N8 -102°; N6-C7-N8-H20 -53°; C4-C5-O9-C10 177° | 0.00 |
| 2 | C1-C2-C4-C5 -6°; C2-C4-C5-N6 -79°; C5-N6-C7-N8 120°; N6-C7-N8-H20 51°; C4-C5-O9-C10 -178° | 0.35 |
| 3 | C1-C2-C4-C5 -2°; C2-C4-C5-N6 -84°; C5-N6-C7-N8 178°; N6-C7-N8-H20 57°; C4-C5-O9-C10 -177° | 0.50 |
| 4 | C1-C2-C4-C5 116°; C2-C4-C5-N6 106°; C5-N6-C7-N8 -180°; N6-C7-N8-H20 58°; C4-C5-O9-C10 179° | 1.18 |
| 5 | C1-C2-C4-C5 2°; C2-C4-C5-N6 -86°; C5-N6-C7-N8 -82°; N6-C7-N8-H20 -57°; C4-C5-O9-C10 -178° | 1.65 |

**O=C(Cl)/C=C/[C@H](O)C1CCC1**

| conformer | shape | ΔE (kcal/mol) |
| --- | --- | --- |
| 1 | O1-C2-C4-C5 -179°; C4-C5-C6-O7 4°; C5-C6-O7-H15 -174°; C5-C6-C8-C9 -67° | 0.00 |
| 2 | O1-C2-C4-C5 2°; C4-C5-C6-O7 4°; C5-C6-O7-H15 -175°; C5-C6-C8-C9 -67° | 0.34 |
| 3 | O1-C2-C4-C5 -179°; C4-C5-C6-O7 4°; C5-C6-O7-H15 175°; C5-C6-C8-C9 68° | 0.40 |
| 4 | O1-C2-C4-C5 180°; C4-C5-C6-O7 8°; C5-C6-O7-H15 68°; C5-C6-C8-C9 -168° | 0.42 |
| 5 | O1-C2-C4-C5 1°; C4-C5-C6-O7 4°; C5-C6-O7-H15 176°; C5-C6-C8-C9 68° | 0.71 |

**O=C(Cl)/C=C\[C@H](O)C1CCC1**

| conformer | shape | ΔE (kcal/mol) |
| --- | --- | --- |
| 1 | O1-C2-C4-C5 17°; C4-C5-C6-O7 -75°; C5-C6-O7-H15 74°; C5-C6-C8-C9 175°; hydrogen bond O7-H···O1 2.11 Å | 0.00 |
| 2 | O1-C2-C4-C5 -9°; C4-C5-C6-O7 -139°; C5-C6-O7-H15 73°; C5-C6-C8-C9 -68° | 0.40 |
| 3 | O1-C2-C4-C5 -13°; C4-C5-C6-O7 -138°; C5-C6-O7-H15 -173°; C5-C6-C8-C9 -171° | 0.87 |
| 4 | O1-C2-C4-C5 5°; C4-C5-C6-O7 44°; C5-C6-O7-H15 -66°; C5-C6-C8-C9 -168°; hydrogen bond O7-H···O1 1.89 Å | 1.10 |
| 5 | O1-C2-C4-C5 -14°; C4-C5-C6-O7 -134°; C5-C6-O7-H15 -82°; C5-C6-C8-C9 -70° | 1.43 |